Bond dissociation enthalpies, computed (isolated molecules, 298.15 K, some bonds left out, machine-learned potential, ±0.7 kcal/mol)

COc1c(C(F)F)ccnc1C(O)(C(=O)O)C1CS1

| bond | radicals formed | bond dissociation enthalpy (kcal/mol) |
| --- | --- | --- |
| C-H | COc1c(C(F)F)[c]cnc1C(O)(C(=O)O)C1CS1 + [H] (hydrogen atom) | 114.4 |
| O-H | COc1c(C(F)F)ccnc1C(O)(C([O])=O)C1CS1 + [H] (hydrogen atom) | 109.4 |
| C-H | COc1c(C(F)F)c[c]nc1C(O)(C(=O)O)C1CS1 + [H] (hydrogen atom) | 108.7 |
| O-H | COc1c(C(F)F)ccnc1C([O])(C(=O)O)C1CS1 + [H] (hydrogen atom) | 108.6 |
| C-O | COc1c(C(F)F)ccnc1C(O)([C]=O)C1CS1 + [OH] (hydroxyl radical) | 108.6 |
| C-F | COc1c([CH]F)ccnc1C(O)(C(=O)O)C1CS1 + [F] (fluorine atom) | 106.9 |
| C-H | COc1c(C(F)F)ccnc1C(O)(C(=O)O)C1[CH]S1 + [H] (hydrogen atom) | 101.7 |
| C-C | COc1[c]ccnc1C(O)(C(=O)O)C1CS1 + F[CH]F | 101.6 |
| C-H | COc1c(C(F)F)ccnc1C(O)([C]1CS1)C(=O)O + [H] (hydrogen atom) | 100.5 |
| C-O | C[O] (methoxy radical) + O=C(O)C(O)(c1[c]c(C(F)F)ccn1)C1CS1 | 98.6 |
| C-H | [CH2]Oc1c(C(F)F)ccnc1C(O)(C(=O)O)C1CS1 + [H] (hydrogen atom) | 98.1 |
| C-H | COc1c([C](F)F)ccnc1C(O)(C(=O)O)C1CS1 + [H] (hydrogen atom) | 95.4 |
| C-O | COc1c(C(F)F)ccnc1[C](C(=O)O)C1CS1 + [OH] (hydroxyl radical) | 83.9 |
| C-C | COc1[c]nccc1C(F)F + O=C(O)[C](O)C1CS1 | 76.6 |
| C-C | COc1c(C(F)F)ccnc1[C](O)C1CS1 + O=[C]O | 69.0 |
| C-C | COc1c(C(F)F)ccnc1[C](O)C(=O)O + [CH]1CS1 | 66.9 |
| C-O | [CH3] (methyl radical) + [O]c1c(C(F)F)ccnc1C(O)(C(=O)O)C1CS1 | 63.4 |

COc1c(C)ccc(OC(C)(C(F)F)C(F)F)c1NN

| bond | radicals formed | bond dissociation enthalpy (kcal/mol) |
| --- | --- | --- |
| C-F | COc1c(C)ccc(OC(C)([CH]F)C(F)F)c1NN + [F] (fluorine atom) | 120.1 |
| C-H | COc1c(C)c[c]c(OC(C)(C(F)F)C(F)F)c1NN + [H] (hydrogen atom) | 114.1 |
| C-H | COc1c(C)[c]cc(OC(C)(C(F)F)C(F)F)c1NN + [H] (hydrogen atom) | 113.3 |
| C-H | [CH2]C(Oc1ccc(C)c(OC)c1NN)(C(F)F)C(F)F + [H] (hydrogen atom) | 103.7 |
| C-H | COc1c(C)ccc(OC(C)([C](F)F)C(F)F)c1NN + [H] (hydrogen atom) | 102.7 |
| C-C | COc1[c]ccc(OC(C)(C(F)F)C(F)F)c1NN + [CH3] (methyl radical) | 101.9 |
| C-O | COc1c(NN)[c]ccc1C + CC([O])(C(F)F)C(F)F | 99.5 |
| C-H | [CH2]Oc1c(C)ccc(OC(C)(C(F)F)C(F)F)c1NN + [H] (hydrogen atom) | 97.6 |
| C-O | C[O] (methoxy radical) + Cc1[c]c(NN)c(OC(C)(C(F)F)C(F)F)cc1 | 97.5 |
| C-H | [CH2]c1ccc(OC(C)(C(F)F)C(F)F)c(NN)c1OC + [H] (hydrogen atom) | 90.4 |
| C-C | COc1c(C)ccc(O[C](C(F)F)C(F)F)c1NN + [CH3] (methyl radical) | 89.6 |
| C-C | COc1c(C)ccc(O[C](C)C(F)F)c1NN + F[CH]F | 88.3 |
| C-N | COc1[c]c(OC(C)(C(F)F)C(F)F)ccc1C + [NH]N | 81.7 |
| N-H | COc1c(C)ccc(OC(C)(C(F)F)C(F)F)c1N[NH] + [H] (hydrogen atom) | 81.4 |
| N-H | COc1c(C)ccc(OC(C)(C(F)F)C(F)F)c1[N]N + [H] (hydrogen atom) | 77.8 |
| C-O | COc1c(C)ccc([O])c1NN + C[C](C(F)F)C(F)F | 54.9 |
| C-O | [CH3] (methyl radical) + Cc1ccc(OC(C)(C(F)F)C(F)F)c(NN)c1[O] | 52.7 |
| N-N | COc1c(C)ccc(OC(C)(C(F)F)C(F)F)c1[NH] + [NH2] (amino radical) | 51.8 |

COc1c(CN)ccc2c1CC(OC)([N+](=O)[O-])OC(C#N)O2

| bond | radicals formed | bond dissociation enthalpy (kcal/mol) |
| --- | --- | --- |
| C-H | COc1c(CN)c[c]c2c1CC(OC)([N+](=O)[O-])OC(C#N)O2 + [H] (hydrogen atom) | 115.4 |
| C-H | COc1c(CN)[c]cc2c1CC(OC)([N+](=O)[O-])OC(C#N)O2 + [H] (hydrogen atom) | 113.9 |
| C-C | COc1c(CN)ccc2c1CC(OC)([N+](=O)[O-])O[CH]O2 + [C]#N | 109.5 |
| N-H | COc1c(C[NH])ccc2c1CC(OC)([N+](=O)[O-])OC(C#N)O2 + [H] (hydrogen atom) | 100.1 |
| C-H | [CH2]OC1([N+](=O)[O-])Cc2c(ccc(CN)c2OC)OC(C#N)O1 + [H] (hydrogen atom) | 99.9 |
| C-O | C[O] (methoxy radical) + COC1([N+](=O)[O-])Cc2[c]c(CN)ccc2OC(C#N)O1 | 99.8 |
| C-H | [CH2]Oc1c(CN)ccc2c1CC(OC)([N+](=O)[O-])OC(C#N)O2 + [H] (hydrogen atom) | 97.6 |
| C-C | COc1[c]ccc2c1CC(OC)([N+](=O)[O-])OC(C#N)O2 + [CH2]N | 93.5 |
| C-H | COc1c(CN)ccc2c1CC(OC)([N+](=O)[O-])O[C](C#N)O2 + [H] (hydrogen atom) | 92.4 |
| C-H | COc1c(CN)ccc2c1[CH]C(OC)([N+](=O)[O-])OC(C#N)O2 + [H] (hydrogen atom) | 90.5 |
| C-O | COc1c(CN)ccc2c1C[C]([N+](=O)[O-])OC(C#N)O2 + C[O] (methoxy radical) | 89.9 |
| C-O | COc1c(CN)ccc2c1CC([O])([N+](=O)[O-])OC(C#N)O2 + [CH3] (methyl radical) | 89.4 |
| C-H | COc1c([CH]N)ccc2c1CC(OC)([N+](=O)[O-])OC(C#N)O2 + [H] (hydrogen atom) | 79.6 |
| C-N | [CH2]c1ccc2c(c1OC)CC(OC)([N+](=O)[O-])OC(C#N)O2 + [NH2] (amino radical) | 73.3 |
| C-O | [CH3] (methyl radical) + COC1([N+](=O)[O-])Cc2c(ccc(CN)c2[O])OC(C#N)O1 | 60.9 |

COc1c(Cl)nc(C(C)(C)C)c2c1C(S)O2

| bond | radicals formed | bond dissociation enthalpy (kcal/mol) |
| --- | --- | --- |
| C-H | [CH2]C(C)(C)c1nc(Cl)c(OC)c2c1OC2S + [H] (hydrogen atom) | 103.1 |
| C-O | C[O] (methoxy radical) + CC(C)(C)c1nc(Cl)[c]c2c1OC2S | 103.1 |
| C-C | COc1c(Cl)n[c]c2c1C(S)O2 + C[C](C)C (tert-butyl radical) | 101.2 |
| C-H | [CH2]Oc1c(Cl)nc(C(C)(C)C)c2c1C(S)O2 + [H] (hydrogen atom) | 98.3 |
| C-H | COc1c(Cl)nc(C(C)(C)C)c2c1[C](S)O2 + [H] (hydrogen atom) | 91.1 |
| C-Cl | COc1[c]nc(C(C)(C)C)c2c1C(S)O2 + [Cl] (chlorine atom) | 89.9 |
| S-H | COc1c(Cl)nc(C(C)(C)C)c2c1C([S])O2 + [H] (hydrogen atom) | 87.8 |
| C-C | COc1c(Cl)nc([C](C)C)c2c1C(S)O2 + [CH3] (methyl radical) | 74.5 |
| C-S | COc1c(Cl)nc(C(C)(C)C)c2c1[CH]O2 + [SH] (sulfanyl radical) | 70.5 |
| C-O | [CH3] (methyl radical) + CC(C)(C)c1nc(Cl)c([O])c2c1OC2S | 64.1 |